Reaction enthalpies from bond strengths (calculated, isolated molecules, 298.15 K, bond dissociation enthalpies in kcal/mol, ±0.5 kcal/mol)

C#CC1CCCOCC1 + N (ammonia) → NC1CCCOCC1 + C#C (acetylene); broken C-C in C#CC1CCCOCC1 121.9, N-H in N (ammonia) 107.2; formed C-N in NC1CCCOCC1 84.3, C-H in C#C (acetylene) 133.2; ΔH 229.1 - 217.5 = 11.6 kcal/mol

C#CC1CCOC1CO + N (ammonia) → NCO + C#CC1CCOC1; broken C-C in C#CC1CCOC1CO 85.6, N-H in N (ammonia) 107.2; formed C-N in NCO 88.1, C-H in C#CC1CCOC1 94.2; ΔH 192.8 - 182.3 = 10.5 kcal/mol